**Conformers, calculated (isolated molecules, atoms numbered as in the SMILES, hydrogens last, ±0.4 kJ/mol)**

CP(C)[C@@H]1CC[C@H](c2ccc(C#N)cc2)C1

| conformer | shape | relative energy (kJ/mol) |
| --- | --- | --- |
| 1 | C1-P2-C4-C5 -76°; C6-C7-C8-C9 123° | 0.0 |
| 2 | C1-P2-C4-C5 -70°; C6-C7-C8-C9 119° | 0.9 |
| 3 | C1-P2-C4-C5 -173°; C6-C7-C8-C9 118° | 1.0 |
| 4 | C1-P2-C4-C5 -72°; C6-C7-C8-C9 127° | 2.2 |
| 5 | C1-P2-C4-C5 -171°; C6-C7-C8-C9 67° | 3.6 |

C=C[C@@H](N)S/C=C/OC(F)(F)F

| conformer | shape | relative energy (kJ/mol) |
| --- | --- | --- |
| 1 | C1-C2-C3-N4 -1°; C2-C3-N4-H17 64°; C2-C3-S5-C6 -62°; C3-S5-C6-C7 -116°; C6-C7-O8-C9 -178° | 0.0 |
| 2 | C1-C2-C3-N4 5°; C2-C3-N4-H17 63°; C2-C3-S5-C6 170°; C3-S5-C6-C7 116°; C6-C7-O8-C9 169° | 2.0 |
| 3 | C1-C2-C3-N4 -1°; C2-C3-N4-H17 -178°; C2-C3-S5-C6 -63°; C3-S5-C6-C7 -114°; C6-C7-O8-C9 -5° | 4.0 |
| 4 | C1-C2-C3-N4 133°; C2-C3-N4-H17 177°; C2-C3-S5-C6 62°; C3-S5-C6-C7 123°; C6-C7-O8-C9 170° | 5.2 |
| 5 | C1-C2-C3-N4 137°; C2-C3-N4-H17 -174°; C2-C3-S5-C6 78°; C3-S5-C6-C7 -109°; C6-C7-O8-C9 -165° | 8.8 |

CC(=O)C[C@@H](O)[C@H](O)S

| conformer | shape | relative energy (kJ/mol) |
| --- | --- | --- |
| 1 | C1-C2-C4-C5 167°; C2-C4-C5-O6 59°; C4-C5-O6-H16 -58°; C4-C5-C7-O8 -61°; C5-C7-O8-H18 -56°; hydrogen bond O6-H···O3 1.98 Å | 0.0 |
| 2 | C1-C2-C4-C5 171°; C2-C4-C5-O6 60°; C4-C5-O6-H16 -60°; C4-C5-C7-O8 -62°; C5-C7-O8-H18 -59°; hydrogen bond O6-H···O3 2.03 Å | 2.8 |
| 3 | C1-C2-C4-C5 179°; C2-C4-C5-O6 168°; C4-C5-O6-H16 72°; C4-C5-C7-O8 -63°; C5-C7-O8-H18 -157° | 7.0 |
| 4 | C1-C2-C4-C5 175°; C2-C4-C5-O6 170°; C4-C5-O6-H16 -178°; C4-C5-C7-O8 -64°; C5-C7-O8-H18 -42°; hydrogen bond O8-H···O6 2.23 Å | 8.5 |
| 5 | C1-C2-C4-C5 169°; C2-C4-C5-O6 64°; C4-C5-O6-H16 -62°; C4-C5-C7-O8 67°; C5-C7-O8-H18 -175°; hydrogen bond O6-H···O3 2.08 Å | 10.0 |

C=C[C@@H](S/C=C/C=O)c1ccc(C)cc1

| conformer | shape | relative energy (kJ/mol) |
| --- | --- | --- |
| 1 | C1-C2-C3-S4 116°; C2-C3-S4-C5 -57°; C3-S4-C5-C6 -173°; C5-C6-C7-O8 179°; C2-C3-C9-C10 118° | 0.0 |
| 2 | C1-C2-C3-S4 108°; C2-C3-S4-C5 171°; C3-S4-C5-C6 171°; C5-C6-C7-O8 -180°; C2-C3-C9-C10 -64° | 1.5 |
| 3 | C1-C2-C3-S4 110°; C2-C3-S4-C5 171°; C3-S4-C5-C6 171°; C5-C6-C7-O8 -180°; C2-C3-C9-C10 115° | 1.6 |
| 4 | C1-C2-C3-S4 108°; C2-C3-S4-C5 170°; C3-S4-C5-C6 176°; C5-C6-C7-O8 180°; C2-C3-C9-C10 115° | 1.6 |
| 5 | C1-C2-C3-S4 -7°; C2-C3-S4-C5 -65°; C3-S4-C5-C6 179°; C5-C6-C7-O8 180°; C2-C3-C9-C10 -40° | 3.2 |